Isomers (computed, isolated molecules, 298.15 K)

**C5H11FN2 (±0.18 kcal/mol)**

| isomer | relative enthalpy (kcal/mol) |
| --- | --- |
| N[C@@H]1CCC[C@H](F)N1 | 0.0 |
| N[C@@H]1CCC[C@@H](F)N1 | 0.5 |

**C11H10N2O2 (±0.2 kcal/mol)**

| isomer | relative enthalpy (kcal/mol) |
| --- | --- |
| N#Cc1ccc(C[C@@H](N=O)[C@@H]2CO2)cc1 | 0.0 |
| N#Cc1ccc(C[C@@H](N=O)[C@H]2CO2)cc1 | 0.1 |

**C9H8N6O3 (±0.8 kcal/mol)**

| isomer | relative enthalpy (kcal/mol) |
| --- | --- |
| O=[N+]([O-])c1cc(C(=C/c2c[nH]cn2)/C=N/O)n[nH]1 | 67.5 |
| C=C(CC(=O)[C@@H]1C[C@@]1(C#N)[N+](=O)[O-])n1cnnn1 | 87.7 |
| O=Cn1nnnc1C(=O)Cc1ccncc1NO | 28.0 |
| COC(=O)c1nncc2nc(/C=N/O)c(N)nc12 | 0.0 |

**C7H10FN3O (±0.5 kcal/mol)**

| isomer | relative enthalpy (kcal/mol) |
| --- | --- |
| Nc1cc(CCCO)nc(F)n1 | 0.0 |
| CCOc1ccc(F)c(NN)n1 | 37.6 |

**C12H13N7O (±0.3 kcal/mol)**

| isomer | relative enthalpy (kcal/mol) |
| --- | --- |
| C#CCN(C#N)[C@@H]1C[C@@]1(N)/C(=N/c1cnncn1)OC | 6.2 |
| C#CCN(C#N)[C@@H]1C[C@]1(N)/C(=N/c1cnncn1)OC | 2.7 |
| C#CCN(C#N)[C@@H]1C[C@]1(N)/C(=N\c1cnncn1)OC | 0.1 |
| C#CCN(C#N)[C@@H]1C[C@@]1(N)/C(=N\c1cnncn1)OC | 0.0 |

**C10H19N (±0.2 kcal/mol)**

| isomer | relative enthalpy (kcal/mol) |
| --- | --- |
| C1CC[C@@H]2CCCN[C@@H]2CC1 | 3.8 |
| C1CC[C@@H]2CCCN[C@H]2CC1 | 0.0 |

**C12H14N8 (±0.3 kcal/mol)**

| isomer | relative enthalpy (kcal/mol) |
| --- | --- |
| C#C[C@@H]1C[C@@H](C#N)[C@@H](/N=N/Cc2cncnn2)[C@H](N)N1 | 0.0 |
| C#C[C@@H]1C[C@@H](C#N)[C@H](/N=N/Cc2cncnn2)[C@H](N)N1 | 1.0 |

**C8H13FO (±0.2 kcal/mol)**

| isomer | relative enthalpy (kcal/mol) |
| --- | --- |
| C=C[C@@H](CF)OC/C=C\C | 1.0 |
| C=C[C@@H](CF)OC/C=C/C | 0.0 |